# Computed tautomeric equilibria (isolated molecules, 298.15 K, from a machine-learned potential, ±0.3 kcal/mol)

tautomer A     tautomer B     ΔH (A to B) (kcal/mol)  ΔG (A to B) (kcal/mol)  B at equilibrium (%)
CC(=N)NC(C)=O  C=C(O)N=C(C)N  18.8                    19.6                    <1
CC(=N)NC(C)=O  CC(=O)N=C(C)N  -1.6                    -1.8                    96
CC(=N)NC(C)=O  C=C(O)NC(C)=N  17.8                    18.3                    <1
CC(=N)NC(C)=O  CC(=N)N=C(C)O  4.7                     5.5                     <1